Computed reaction enthalpies from bond strengths (isolated molecules, 298.15 K, bond dissociation enthalpies in kJ/mol, machine-learned potential, ±2 kJ/mol)

CSc1ccccc1C1CC1 + chlorine, ClCl -> ClCSc1ccccc1C1CC1 + hydrogen chloride, Cl; broken C-H in CSc1ccccc1C1CC1 391, Cl-Cl in chlorine, ClCl 242; formed C-Cl in ClCSc1ccccc1C1CC1 316, H-Cl in hydrogen chloride, Cl 431; ΔH 633 - 747 = -114 kJ/mol

CSc1ccccc1CN + hydrogen fluoride, F -> fluoromethane, CF + NCc1ccccc1S; broken C-S in CSc1ccccc1CN 276, F-H in hydrogen fluoride, F 570; formed C-F in fluoromethane, CF 461, S-H in NCc1ccccc1S 341; ΔH 846 - 802 = 44 kJ/mol

CSc1ccccc1N + methane, C -> CSc1ccccc1C + ammonia, N; broken C-N in CSc1ccccc1N 442, C-H in methane, C 438; formed C-C in CSc1ccccc1C 426, N-H in ammonia, N 449; ΔH 880 - 875 = 5 kJ/mol